## Computed vibrations of C[Si](C)(C)[C@H](N)c1[nH]ccc1OCCc1cncnn1, C13H21N5OSi (gas phase, harmonic)

Frequencies (harmonic, cm-1): 23, 37, 45, 52, 62, 69, 83, 117, 143, 155, 162, 170, 176, 189, 204, 209, 212, 219, 231, 259, 291, 315, 340, 363, 372, 383, 428, 504, 524, 534, 600, 615, 640, 647, 661, 687, 689, 700, 705, 716, 730, 767, 779, 786, 790, 823, 843, 866, 869, 880, 884, 906, 916, 934, 980, 1001, 1033, 1044, 1053, 1069, 1087, 1088, 1106, 1147, 1158, 1173, 1204, 1244, 1262, 1272, 1281, 1288, 1289, 1294, 1299, 1314, 1343, 1371, 1400, 1416, 1443, 1444, 1460, 1463, 1468, 1472, 1474, 1480, 1485, 1504, 1518, 1528, 1562, 1614, 1630, 1654, 2975, 3020, 3022, 3025, 3028, 3064, 3086, 3102, 3104, 3108, 3110, 3110, 3114, 3126, 3183, 3203, 3254, 3276, 3477, 3567, 3672
Zero-point energy: 881 kJ/mol
Entropy at 298.15 K (vibrations below 60 cm^-1 counted as 60): 644.7 J/(mol K)
Rotational constants (GHz): 0.398, 0.299, 0.218